## Computed enthalpies of isomers (isolated molecules, 298.15 K)

### C8H13NO3S (±0.01 eV)

isomer: enthalpy above the lowest of these (eV)
- C=CO[C@H](/C=C\NC(C)=O)[S@@](C)=O: 0.000
- C=CO[C@H](/C=C\NC(C)=O)[S@](C)=O: 0.020
- C=CO[C@H](/C=C/NC(C)=O)[S@@](C)=O: 0.221
- C=CO[C@H](/C=C/NC(C)=O)[S@](C)=O: 0.240

### C13H20BrFN2O3S (±0.013 eV)

- CC(=O)[C@]12NC[C@H]1CS[C@H](Br)C[C@@](OCCF)(C(C)=O)N2: 0.000
- CC(=O)[C@]12NC[C@@H]1CS[C@H](Br)C[C@@](OCCF)(C(C)=O)N2: 0.104
- CC(=O)[C@]12NC[C@H]1CS[C@@H](Br)C[C@@](OCCF)(C(C)=O)N2: 0.140
- CC(=O)[C@]12NC[C@@H]1CS[C@H](Br)C[C@](OCCF)(C(C)=O)N2: 0.340

### C12H12ClN5O (±0.04 eV)

- CC(=O)c1ccc(Cl)c(Nc2cncc(N)n2)c1N: 0.000
- OCCc1cc(Cn2cnnc2)c(Cl)c2[nH]cnc12: 0.980
- CN(c1c[nH]cc1Cl)c1c(O)cnc2cc(N)[nH]c12: 1.247
- C#C[C@H](Cc1cnnc(CN)n1)[C@H](Cl)c1ncco1: 4.004

### C12H11NO (±0.03 eV)

- C=Cc1cc2cccc(C(C)=O)c2[nH]1: 0.000
- Nc1ccc([C@H]2C=CC=CC2=O)cc1: 0.765